Isomers (calculated, gas phase, 298.15 K)

C13H24N2O3 (±1.2 kJ/mol)

{"isomer": "CCO[C@@H]1C[C@H](C(=O)N[C@H]2C[C@@H](NO)C[C@H]2C)C1", "delta_h_relative_to_the_lowest_isomer_listed_kj_per_mol": 0}
{"isomer": "CCO[C@@H]1C[C@H](C(=O)N[C@H]2C[C@H](NO)C[C@@H]2C)C1", "delta_h_relative_to_the_lowest_isomer_listed_kj_per_mol": 6}
{"isomer": "CCO[C@@H]1C[C@H](C(=O)N[C@H]2C[C@@H](NO)C[C@@H]2C)C1", "delta_h_relative_to_the_lowest_isomer_listed_kj_per_mol": 12}
{"isomer": "CCO[C@@H]1C[C@H](C(=O)N[C@H]2C[C@H](NO)C[C@H]2C)C1", "delta_h_relative_to_the_lowest_isomer_listed_kj_per_mol": 14}

C12H12N2OS (±3 kJ/mol)

{"isomer": "CSc1ccc2ccc(NC(C)=O)cc2n1", "delta_h_relative_to_the_lowest_isomer_listed_kj_per_mol": 0}
{"isomer": "c1ccc(CO[C@H]2Cc3[nH]cnc3S2)cc1", "delta_h_relative_to_the_lowest_isomer_listed_kj_per_mol": 153}
{"isomer": "Nc1ccc(C[C@H](N=O)c2cccs2)cc1", "delta_h_relative_to_the_lowest_isomer_listed_kj_per_mol": 300}